**Conformers of CN[C@@](C)(O[C@@H]1CCC[C@@H]1[N+](=O)[O-])C(N)=O (computed, gas phase, atoms numbered as in the SMILES, hydrogens last, ±0.1 kcal/mol)**

| conformer | shape | relative energy (kcal/mol) |
| --- | --- | --- |
| 1 | C1-N2-C3-C4 -37°; N2-C3-O5-C6 48°; C3-O5-C6-C7 -121°; C9-C10-N11-O12 -30°; N2-C3-C14-N15 -152°; hydrogen bond N2-H···O16 2.13 Å; hydrogen bond N15-H···O13 2.10 Å | 0.00 |
| 2 | C1-N2-C3-C4 162°; N2-C3-O5-C6 -52°; C3-O5-C6-C7 -97°; C9-C10-N11-O12 158°; N2-C3-C14-N15 -110° | 1.81 |
| 3 | C1-N2-C3-C4 -171°; N2-C3-O5-C6 -169°; C3-O5-C6-C7 -141°; C9-C10-N11-O12 144°; N2-C3-C14-N15 37° | 2.31 |
| 4 | C1-N2-C3-C4 54°; N2-C3-O5-C6 -55°; C3-O5-C6-C7 -112°; C9-C10-N11-O12 159°; N2-C3-C14-N15 -89° | 2.39 |
| 5 | C1-N2-C3-C4 -171°; N2-C3-O5-C6 -169°; C3-O5-C6-C7 -146°; C9-C10-N11-O12 -33°; N2-C3-C14-N15 38° | 2.68 |